Calculated positions (Å), relaxed molecules. Atoms in the order of the SMILES, hydrogens last

atom x y z
C1 -1.274 3.609 2.969
O2 -1.338 2.194 3.192
C3 -0.652 1.463 2.303
O4 -0.046 1.935 1.374
C5 -0.721 -0.008 2.631
C6 -0.336 -0.829 1.412
O7 0.752 -1.365 1.354
C8 -1.360 -0.895 0.363
C9 -1.104 -1.117 -0.939
O10 -2.167 -1.270 -1.772
C11 0.220 -1.168 -1.588
C12 0.505 -2.190 -2.495
C13 1.726 -2.216 -3.160
C14 2.659 -1.213 -2.930
C15 2.373 -0.187 -2.033
C16 1.159 -0.161 -1.362
H17 -0.247 3.956 3.051
H18 -1.892 4.053 3.739
H19 -1.652 3.851 1.979
H20 -1.722 -0.248 2.985
H21 -0.009 -0.212 3.430
H22 -2.393 -0.742 0.650
H23 -1.846 -1.241 -2.678
H24 -0.216 -2.981 -2.657
H25 1.947 -3.018 -3.848
H26 3.607 -1.229 -3.449
H27 3.097 0.596 -1.857
H28 0.933 0.632 -0.660

Bonds of each atom but hydrogen, with their lengths:
C1: O2 1.434, H17 1.087, H18 1.083, H19 1.087
O2: C1 1.434, C3 1.340
C3: O2 1.340, O4 1.205, C5 1.509
O4: C3 1.205
C5: C3 1.509, C6 1.519, H20 1.089, H21 1.089
C6: C5 1.519, O7 1.214, C8 1.467
O7: C6 1.214
C8: C6 1.467, C9 1.345, H22 1.083
C9: C8 1.345, O10 1.359, C11 1.475
O10: C9 1.359, H23 0.962
C11: C9 1.475, C12 1.396, C16 1.395
C12: C11 1.396, C13 1.391, H24 1.082
C13: C12 1.391, C14 1.389, H25 1.080
C14: C13 1.389, C15 1.393, H26 1.081
C15: C14 1.393, C16 1.387, H27 1.081
C16: C11 1.395, C15 1.387, H28 1.083

Double bonds: C3=O4, C6=O7, C8=C9
Aromatic bonds: C11:C12, C11:C16, C12:C13, C13:C14, C14:C15, C15:C16

SMILES: COC(=O)CC(=O)/C=C(/O)c1ccccc1

atom x y z
C1 -2.479 0.693 1.221
C2 -1.365 0.900 0.226
O3 -1.491 1.601 -0.762
N4 -0.199 0.251 0.503
C5 0.876 0.244 -0.460
C6 0.705 -0.834 -1.520
O7 1.171 -2.045 -0.908
O8 1.878 -1.658 0.337
C9 2.140 -0.275 0.186
H10 -2.954 1.651 1.413
H11 -3.221 0.033 0.775
H12 -2.134 0.259 2.157
H13 -0.198 -0.478 1.198
H14 0.967 1.232 -0.898
H15 -0.334 -0.977 -1.803
H16 1.314 -0.614 -2.399
H17 3.010 -0.103 -0.453
H18 2.313 0.115 1.186

Bonds of each atom but hydrogen, with their lengths:
C1: C2 1.508, H10 1.086, H11 1.089, H12 1.088
C2: C1 1.508, O3 1.218, N4 1.363
O3: C2 1.218
N4: C2 1.363, C5 1.443, H13 1.007
C5: N4 1.443, C6 1.521, C9 1.511, H14 1.085
C6: C5 1.521, O7 1.435, H15 1.086, H16 1.092
O7: C6 1.435, O8 1.483
O8: O7 1.483, C9 1.416
C9: C5 1.511, O8 1.416, H17 1.093, H18 1.087

Double bond: C2=O3

SMILES: CC(=O)NC1COOC1

atom x y z
Si1 1.671 -2.856 -0.237
C2 0.362 -1.860 0.624
C3 0.156 -0.554 0.372
C4 -0.879 0.185 1.104
N5 -1.209 1.416 1.035
C6 -0.591 2.312 0.131
C7 -1.261 2.696 -1.104
O8 -0.077 1.880 -1.133
H9 2.399 -1.969 -1.163
H10 2.609 -3.429 0.747
H11 1.058 -3.970 -0.987
H12 -0.281 -2.331 1.364
H13 0.750 -0.023 -0.357
H14 -1.425 -0.409 1.838
H15 0.028 3.045 0.637
H16 -1.140 3.695 -1.502
H17 -2.172 2.176 -1.370

Bonds of each atom but hydrogen, with their lengths:
Si1: C2 1.857, H9 1.475, H10 1.475, H11 1.476
C2: Si1 1.857, C3 1.346, H12 1.088
C3: C2 1.346, C4 1.467, H13 1.080
C4: C3 1.467, N5 1.276, H14 1.091
N5: C4 1.276, C6 1.415
C6: N5 1.415, C7 1.457, O8 1.431, H15 1.085
C7: C6 1.457, O8 1.438, H16 1.082, H17 1.082
O8: C6 1.431, C7 1.438

Double bonds: C2=C3, C4=N5

SMILES: [SiH3]/C=C/C=N\[C@@H]1CO1

atom x y z
C1 2.081 -1.797 -1.682
C2 1.033 -1.048 -1.302
C3 -0.027 -0.642 -2.284
C4 0.910 -0.617 0.083
C5 -0.086 0.151 0.571
C6 -0.186 0.556 1.953
C7 -1.146 1.355 2.457
N8 -2.225 1.887 1.762
H9 2.843 -2.089 -0.971
H10 2.195 -2.130 -2.704
H11 0.194 -1.036 -3.273
H12 -0.098 0.444 -2.354
H13 -1.005 -1.013 -1.976
H14 1.688 -0.951 0.760
H15 -0.864 0.476 -0.112
H16 0.561 0.186 2.642
H17 -1.148 1.583 3.513
H18 -2.603 2.730 2.155
H19 -2.114 1.954 0.765

Bonds of each atom but hydrogen, with their lengths:
C1: C2 1.343, H9 1.082, H10 1.081
C2: C1 1.343, C3 1.501, C4 1.456
C3: C2 1.501, H11 1.087, H12 1.091, H13 1.090
C4: C2 1.456, C5 1.349, H14 1.084
C5: C4 1.349, C6 1.444, H15 1.085
C6: C5 1.444, C7 1.347, H16 1.081
C7: C6 1.347, N8 1.389, H17 1.080
N8: C7 1.389, H18 1.004, H19 1.005

Double bonds: C1=C2, C4=C5, C6=C7

SMILES: C=C(C)/C=C/C=C\N

atom x y z
C1 2.049 -0.523 2.270
C2 0.782 -0.103 2.342
C3 -0.120 0.156 1.213
C4 -1.386 0.679 1.466
C5 -2.266 0.944 0.423
C6 -1.895 0.688 -0.886
C7 -0.631 0.163 -1.133
O8 -0.372 -0.050 -2.485
C9 0.776 -0.627 -2.881
F10 0.727 -0.738 -4.195
F11 1.853 0.094 -2.563
F12 0.948 -1.844 -2.363
C13 0.260 -0.106 -0.111
H14 2.627 -0.681 3.168
H15 2.544 -0.716 1.329
H16 0.353 0.080 3.320
H17 -1.681 0.879 2.488
H18 -3.245 1.349 0.631
H19 -2.558 0.879 -1.715
H20 1.233 -0.518 -0.318

Bonds of each atom but hydrogen, with their lengths:
C1: C2 1.337, H14 1.080, H15 1.081
C2: C1 1.337, C3 1.468, H16 1.084
C3: C2 1.468, C4 1.393, C13 1.402
C4: C3 1.393, C5 1.390, H17 1.082
C5: C4 1.390, C6 1.384, H18 1.080
C6: C5 1.384, C7 1.391, H19 1.079
C7: C6 1.391, O8 1.393, C13 1.382
O8: C7 1.393, C9 1.344
C9: O8 1.344, F10 1.320, F11 1.335, F12 1.334
F10: C9 1.320
F11: C9 1.335
F12: C9 1.334
C13: C3 1.402, C7 1.382, H20 1.077

Double bond: C1=C2
Aromatic bonds: C3:C4, C3:C13, C4:C5, C5:C6, C6:C7, C7:C13

SMILES: C=Cc1cccc(OC(F)(F)F)c1

atom x y z
C1 1.064 -0.882 -3.335
C2 0.150 -0.804 -2.146
C3 0.029 -1.870 -1.258
C4 -0.836 -1.804 -0.169
C5 -1.596 -0.661 0.063
C6 -2.445 -0.545 1.288
S7 -1.669 0.475 2.595
S8 0.003 -0.577 3.063
C9 1.282 0.061 1.938
C10 1.578 1.511 2.165
C11 1.008 2.531 1.292
O12 2.377 2.130 1.153
C13 -1.486 0.406 -0.832
C14 -0.627 0.335 -1.918
H15 1.488 0.092 -3.567
H16 0.524 -1.228 -4.216
H17 1.883 -1.577 -3.154
H18 0.622 -2.762 -1.415
H19 -0.904 -2.637 0.518
H20 -2.675 -1.520 1.710
H21 -3.380 -0.022 1.081
H22 1.005 -0.120 0.901
H23 2.156 -0.547 2.178
H24 1.848 1.788 3.178
H25 0.864 3.536 1.665
H26 0.358 2.217 0.485
H27 -2.068 1.304 -0.662
H28 -0.553 1.174 -2.598

Bonds of each atom but hydrogen, with their lengths:
C1: C2 1.502, H15 1.087, H16 1.090, H17 1.089
C2: C1 1.502, C3 1.393, C14 1.398
C3: C2 1.393, C4 1.392, H18 1.083
C4: C3 1.392, C5 1.392, H19 1.082
C5: C4 1.392, C6 1.495, C13 1.397
C6: C5 1.495, S7 1.831, H20 1.087, H21 1.091
S7: C6 1.831, S8 2.030
S8: S7 2.030, C9 1.819
C9: S8 1.819, C10 1.497, H22 1.089, H23 1.091
C10: C9 1.497, C11 1.459, O12 1.430, H24 1.084
C11: C10 1.459, O12 1.433, H25 1.082, H26 1.083
O12: C10 1.430, C11 1.433
C13: C5 1.397, C14 1.386, H27 1.084
C14: C2 1.398, C13 1.386, H28 1.082

Aromatic bonds: C2:C3, C2:C14, C3:C4, C4:C5, C5:C13, C13:C14

SMILES: Cc1ccc(CSSC[C@@H]2CO2)cc1

atom x y z
C1 0.329 -0.956 2.854
O2 0.668 -0.630 1.526
C3 -0.196 -1.257 0.598
C4 0.247 -0.874 -0.797
C5 0.307 0.629 -0.991
C6 1.009 1.029 -2.281
O7 1.491 0.233 -3.046
C8 -1.054 1.285 -0.963
O9 -2.110 0.714 -0.997
O10 -0.949 2.630 -0.917
H11 -0.698 -0.654 3.084
H12 0.425 -2.030 3.034
H13 1.014 -0.421 3.505
H14 -0.148 -2.345 0.717
H15 -1.229 -0.944 0.781
H16 1.238 -1.280 -0.990
H17 -0.434 -1.312 -1.525
H18 0.885 1.096 -0.187
H19 1.059 2.112 -2.474
H20 -1.851 2.976 -0.935

Bonds of each atom but hydrogen, with their lengths:
C1: O2 1.409, H11 1.095, H12 1.093, H13 1.086
O2: C1 1.409, C3 1.414
C3: O2 1.414, C4 1.513, H14 1.096, H15 1.095
C4: C3 1.513, C5 1.517, H16 1.088, H17 1.089
C5: C4 1.517, C6 1.522, C8 1.511, H18 1.095
C6: C5 1.522, O7 1.205, H19 1.101
O7: C6 1.205
C8: C5 1.511, O9 1.201, O10 1.350
O9: C8 1.201
O10: C8 1.350, H20 0.966

Double bonds: C6=O7, C8=O9

SMILES: COCC[C@@H](C=O)C(=O)O

atom x y z
N1 1.170 0.537 -3.038
C2 1.057 0.529 -1.579
C3 -0.331 0.018 -1.202
O4 -0.554 -1.223 -1.836
C5 -0.460 -0.127 0.289
C6 -0.803 0.979 1.064
C7 -0.869 0.880 2.448
C8 -0.597 -0.333 3.071
C9 -0.260 -1.442 2.303
C10 -0.190 -1.341 0.917
H11 2.136 0.568 -3.329
H12 0.713 1.350 -3.430
H13 1.792 -0.173 -1.182
H14 1.229 1.503 -1.110
H15 -1.073 0.751 -1.545
H16 -0.135 -1.133 -2.702
H17 -1.031 1.921 0.579
H18 -1.142 1.743 3.038
H19 -0.655 -0.416 4.147
H20 -0.055 -2.388 2.782
H21 0.056 -2.201 0.311

Bonds of each atom but hydrogen, with their lengths:
N1: C2 1.463, H11 1.009, H12 1.012
C2: N1 1.463, C3 1.526, H13 1.091, H14 1.095
C3: C2 1.526, O4 1.411, C5 1.504, H15 1.098
O4: C3 1.411, H16 0.966
C5: C3 1.504, C6 1.393, C10 1.393
C6: C5 1.393, C7 1.389, H17 1.084
C7: C6 1.389, C8 1.390, H18 1.080
C8: C7 1.390, C9 1.390, H19 1.081
C9: C8 1.390, C10 1.391, H20 1.080
C10: C5 1.393, C9 1.391, H21 1.080

Aromatic bonds: C5:C6, C5:C10, C6:C7, C7:C8, C8:C9, C9:C10

SMILES: NC[C@@H](O)c1ccccc1